Electron affinities of radicals (computed, gas phase, 298.15 K, from a machine-learned potential, ±0.7 kcal/mol):

radical,anion,electron affinity (kcal/mol)
[CH2]C(=O)c1ccc(Br)cc1,[CH2-]C(=O)c1ccc(Br)cc1,52.7
[O]Cc1ccc(N(Cc2ncc[nH]2)B(O)O)nc1,[O-]Cc1ccc(N(Cc2ncc[nH]2)B(O)O)nc1,56.9
OCc1ccc(N(CC2=NC=C[N]2)B(O)O)nc1,OCc1ccc(N(Cc2ncc[n-]2)B(O)O)nc1,68.0
[O]B(O)N(Cc1ncc[nH]1)c1ccc(CO)cn1,[O-]B(O)N(Cc1ncc[nH]1)c1ccc(CO)cn1,78.4
[CH2]C(=O)Nc1ccc2ccc(C(C)(C)C)cc2n1,[CH2-]C(=O)Nc1ccc2ccc(C(C)(C)C)cc2n1,50.1
CC(=O)[N]c1ccc2ccc(C(C)(C)C)cc2n1,CC(=O)[N-]c1ccc2ccc(C(C)(C)C)cc2n1,66.9